Relaxed molecules, calculated positions (Å). Atoms in the order of the SMILES, hydrogens last

**C=CCN(C)/C=C\CO**

Bonds of each atom but hydrogen, with their lengths:
C1: C2 1.330, H10 1.082, H11 1.080
C2: C1 1.330, C3 1.506, H12 1.085
C3: C2 1.506, N4 1.445, H13 1.093, H14 1.093
N4: C3 1.445, C5 1.448, C6 1.368
C5: N4 1.448, H15 1.087, H16 1.093, H17 1.090
C6: N4 1.368, C7 1.352, H18 1.085
C7: C6 1.352, C8 1.494, H19 1.081
C8: C7 1.494, O9 1.436, H20 1.092, H21 1.087
O9: C8 1.436, H22 0.960

Angles: C1–C2–C3 125°, C2–C3–N4 115°, C3–N4–C5 117°, C3–N4–C6 118°, C5–N4–C6 122°, N4–C6–C7 132°, C6–C7–C8 129°, C7–C8–O9 114°

C6=C7 Z: N4 and C8 on the same side

C1: at (-1.789, -1.878, -0.578)
C2: at (-2.324, -0.760, -1.061)
C3: at (-1.651, 0.587, -1.051)
N4: at (-0.432, 0.666, -0.279)
C5: at (-0.579, 0.760, 1.158)
C6: at (0.725, 0.241, -0.873)
C7: at (1.931, -0.088, -0.357)
C8: at (2.367, -0.122, 1.072)
O9: at (2.617, 1.177, 1.631)
H10: at (-0.805, -1.882, -0.128)
H11: at (-2.320, -2.817, -0.630)
H12: at (-3.308, -0.788, -1.517)
H13: at (-2.349, 1.333, -0.663)
H14: at (-1.430, 0.881, -2.080)
H15: at (0.310, 1.213, 1.590)
H16: at (-0.761, -0.208, 1.632)
H17: at (-1.433, 1.402, 1.372)
H18: at (0.631, 0.194, -1.953)
H19: at (2.686, -0.321, -1.095)
H20: at (3.273, -0.726, 1.150)
H21: at (1.624, -0.573, 1.725)
H22: at (3.013, 1.707, 0.936)

**CP(C)[C@H]1C=CCOO1**

Bonds of each atom but hydrogen, with their lengths:
C1: P2 1.834, H10 1.089, H11 1.089, H12 1.089
P2: C1 1.834, C3 1.836, C4 1.860
C3: P2 1.836, H13 1.090, H14 1.088, H15 1.088
C4: P2 1.860, C5 1.498, O9 1.417, H16 1.097
C5: C4 1.498, C6 1.331, H17 1.082
C6: C5 1.331, C7 1.498, H18 1.081
C7: C6 1.498, O8 1.415, H19 1.093, H20 1.092
O8: C7 1.415, O9 1.466
O9: C4 1.417, O8 1.466

Angles: C1–P2–C3 100°, C1–P2–C4 100°, C3–P2–C4 99°, P2–C4–C5 111°, P2–C4–O9 108°, C5–C4–O9 111°, C4–C5–C6 120°, C5–C6–C7 120°, C6–C7–O8 111°, C7–O8–O9 105°, C4–O9–O8 107°

C1: at (-1.561, -0.159, 1.436)
P2: at (0.238, -0.320, 1.756)
C3: at (0.625, 1.381, 2.327)
C4: at (0.895, -0.217, 0.019)
C5: at (0.548, -1.453, -0.753)
C6: at (0.057, -1.354, -1.986)
C7: at (-0.025, -0.016, -2.655)
O8: at (0.789, 0.932, -1.992)
O9: at (0.335, 0.929, -0.598)
H10: at (-2.079, -0.155, 2.394)
H11: at (-1.906, -1.022, 0.869)
H12: at (-1.803, 0.749, 0.886)
H13: at (0.183, 1.521, 3.314)
H14: at (1.703, 1.495, 2.423)
H15: at (0.242, 2.140, 1.648)
H16: at (1.982, -0.100, 0.107)
H17: at (0.688, -2.410, -0.268)
H18: at (-0.257, -2.226, -2.542)
H19: at (-1.054, 0.345, -2.727)
H20: at (0.399, -0.061, -3.660)